Calculated positions (nm), relaxed molecules. Atoms in no particular order

| atom | x (nm) | y (nm) | z (nm) |
| --- | --- | --- | --- |
| H1 | 0.1137 | 0.2645 | -0.0170 |
| H2 | 0.1487 | 0.2191 | 0.1516 |
| H3 | -0.1085 | -0.1507 | 0.0975 |
| C4 | 0.1431 | 0.1830 | 0.0490 |
| F5 | 0.2666 | 0.1363 | 0.0108 |
| C6 | -0.0705 | -0.1680 | -0.0027 |
| H7 | -0.0450 | -0.2732 | -0.0135 |
| N8 | -0.1691 | -0.1299 | -0.0990 |
| O9 | -0.0774 | 0.1013 | 0.0716 |
| C10 | 0.0370 | 0.0752 | 0.0419 |
| H11 | -0.1357 | -0.1417 | -0.1935 |
| H12 | -0.1952 | -0.0333 | -0.0857 |
| S13 | 0.0926 | -0.0826 | -0.0116 |

Bonds of each atom but hydrogen, with their lengths:
C4: H1 0.1089, H2 0.1089, F5 0.1374, C10 0.1514
F5: C4 0.1374
C6: H3 0.1086, H7 0.1088, N8 0.1430, S13 0.1843
N8: C6 0.1430, H11 0.1009, H12 0.1009
O9: C10 0.1210
C10: C4 0.1514, O9 0.1210, S13 0.1757
S13: C6 0.1843, C10 0.1757

Double bond: O9=C10

SMILES: NCSC(=O)CF

Atoms in the order of the SMILES: N8, C6, S13, C10, O9, C4, F5

---

| atom | x (nm) | y (nm) | z (nm) |
| --- | --- | --- | --- |
| N1 | 0.3335 | -0.1104 | 0.0865 |
| C2 | -0.2531 | 0.0712 | -0.1306 |
| H3 | -0.1980 | 0.1039 | 0.1319 |
| F4 | -0.2484 | 0.1968 | -0.1781 |
| C5 | 0.1106 | -0.0265 | 0.0749 |
| H6 | 0.1787 | -0.0967 | -0.1173 |
| C7 | 0.0027 | 0.0304 | 0.1437 |
| C8 | -0.1152 | 0.0606 | 0.0777 |
| F9 | -0.2760 | -0.0085 | -0.2356 |
| H10 | 0.0114 | 0.0506 | 0.2497 |
| C11 | -0.0210 | -0.0220 | -0.1279 |
| F12 | -0.3605 | 0.0644 | -0.0511 |
| C13 | 0.0970 | -0.0523 | -0.0620 |
| N14 | 0.4195 | -0.1571 | 0.0287 |
| H15 | 0.2452 | -0.0386 | 0.2532 |
| C16 | 0.2318 | -0.0570 | 0.1481 |
| C17 | -0.1274 | 0.0343 | -0.0584 |
| H18 | -0.0307 | -0.0430 | -0.2335 |

Bonds of each atom but hydrogen, with their lengths:
N1: N14 0.1137, C16 0.1303
C2: F4 0.1344, F9 0.1338, F12 0.1338, C17 0.1496
F4: C2 0.1344
C5: C7 0.1400, C13 0.1400, C16 0.1448
C7: C5 0.1400, C8 0.1385, H10 0.1083
C8: H3 0.1080, C7 0.1385, C17 0.1392
F9: C2 0.1338
C11: C13 0.1385, C17 0.1390, H18 0.1081
F12: C2 0.1338
C13: C5 0.1400, H6 0.1082, C11 0.1385
N14: N1 0.1137
C16: N1 0.1303, C5 0.1448, H15 0.1075
C17: C2 0.1496, C8 0.1392, C11 0.1390

Double bonds: N1=N14, N1=C16
Aromatic bonds: C5:C7, C5:C13, C7:C8, C8:C17, C11:C13, C11:C17

SMILES: [N-]=[N+]=Cc1ccc(C(F)(F)F)cc1

Atoms in the order of the SMILES: N14, N1, C16, C5, C13, C11, C17, C2, F4, F12, F9, C8, C7

---

| atom | x (nm) | y (nm) | z (nm) |
| --- | --- | --- | --- |
| H1 | 0.1250 | -0.0454 | -0.1753 |
| C2 | -0.2044 | 0.0764 | 0.0391 |
| H3 | 0.1530 | 0.1247 | -0.0233 |
| C4 | 0.1125 | -0.1488 | 0.0091 |
| O5 | -0.0712 | 0.0803 | -0.1885 |
| C6 | 0.0653 | -0.0377 | 0.0935 |
| H7 | 0.0681 | 0.1719 | 0.1263 |
| S8 | -0.0765 | 0.1537 | -0.0599 |
| H9 | -0.1982 | 0.1123 | 0.1416 |
| O10 | 0.0229 | -0.0588 | 0.2059 |
| H11 | -0.1928 | -0.0317 | 0.0356 |
| H12 | 0.1686 | -0.2248 | -0.1786 |
| C13 | 0.1383 | -0.1382 | -0.1216 |
| H14 | 0.1207 | -0.2435 | 0.0610 |
| H15 | -0.2989 | 0.1056 | -0.0062 |
| C16 | 0.0676 | 0.1040 | 0.0410 |

Bonds of each atom but hydrogen, with their lengths:
C2: S8 0.1793, H9 0.1088, H11 0.1088, H15 0.1088
C4: C6 0.1473, C13 0.1336, H14 0.1083
O5: S8 0.1482
C6: C4 0.1473, O10 0.1220, C16 0.1511
S8: C2 0.1793, O5 0.1482, C16 0.1828
O10: C6 0.1220
C13: H1 0.1080, C4 0.1336, H12 0.1080
C16: H3 0.1089, C6 0.1511, H7 0.1090, S8 0.1828

Double bonds: C4=C13, O5=S8, C6=O10

SMILES: C=CC(=O)C[S@](C)=O

Atoms in the order of the SMILES: C13, C4, C6, O10, C16, S8, C2, O5

---

| atom | x (nm) | y (nm) | z (nm) |
| --- | --- | --- | --- |
| O1 | -0.1225 | 0.0495 | -0.2142 |
| H2 | 0.2020 | -0.1286 | -0.1570 |
| H3 | -0.1887 | 0.0879 | 0.0333 |
| C4 | 0.0203 | 0.0763 | 0.0563 |
| H5 | -0.1712 | -0.2580 | -0.2517 |
| H6 | 0.4382 | -0.0888 | -0.1724 |
| O7 | -0.0338 | -0.1146 | -0.0878 |
| C8 | -0.2232 | -0.1696 | -0.2157 |
| C9 | 0.3096 | 0.0250 | -0.0490 |
| C10 | -0.1241 | -0.0644 | -0.1765 |
| O11 | 0.0938 | 0.1664 | 0.0908 |
| H12 | -0.2891 | -0.1302 | -0.2921 |
| H13 | -0.1152 | 0.2508 | 0.2238 |
| C14 | 0.1897 | -0.0469 | -0.0867 |
| H15 | 0.5184 | 0.0454 | -0.0737 |
| C16 | -0.1919 | 0.1005 | 0.3479 |
| H17 | -0.2078 | 0.1659 | 0.4324 |
| C18 | 0.4286 | -0.0080 | -0.1010 |
| H19 | 0.3003 | 0.1064 | 0.0212 |
| H20 | -0.2809 | -0.1987 | -0.1281 |
| C21 | -0.1193 | 0.0605 | 0.1134 |
| H22 | -0.2180 | -0.0038 | 0.3603 |
| C23 | 0.0644 | -0.0252 | -0.0434 |
| H24 | -0.1377 | -0.0446 | 0.1362 |
| C25 | -0.1420 | 0.1465 | 0.2335 |

Bonds of each atom but hydrogen, with their lengths:
O1: C10 0.1200
C4: O11 0.1213, C21 0.1517, C23 0.1490
O7: C10 0.1362, C23 0.1400
C8: H5 0.1087, C10 0.1497, H12 0.1083, H20 0.1089
C9: C14 0.1448, C18 0.1340, H19 0.1079
C10: O1 0.1200, O7 0.1362, C8 0.1497
O11: C4 0.1213
C14: H2 0.1085, C9 0.1448, C23 0.1343
C16: H17 0.1080, H22 0.1082, C25 0.1330
C18: H6 0.1083, C9 0.1340, H15 0.1080
C21: H3 0.1095, C4 0.1517, H24 0.1091, C25 0.1494
C23: C4 0.1490, O7 0.1400, C14 0.1343
C25: H13 0.1081, C16 0.1330, C21 0.1494

Double bonds: O1=C10, C4=O11, C9=C18, C14=C23, C16=C25

C14=C23 E: C9 and O7 on opposite sides

SMILES: C=C/C=C(/OC(C)=O)C(=O)CC=C

Atoms in the order of the SMILES: C18, C9, C14, C23, O7, C10, C8, O1, C4, O11, C21, C25, C16

---

| atom | x (nm) | y (nm) | z (nm) |
| --- | --- | --- | --- |
| F1 | 0.3074 | 0.0803 | 0.1305 |
| H2 | 0.1002 | -0.0760 | 0.1646 |
| C3 | 0.0470 | -0.1187 | -0.0404 |
| C4 | 0.2097 | 0.0575 | 0.0419 |
| C5 | -0.2950 | 0.1093 | -0.0431 |
| H6 | -0.3395 | 0.1111 | -0.1424 |
| H7 | 0.0940 | -0.1198 | -0.1383 |
| F8 | 0.2644 | 0.0646 | -0.0803 |
| H9 | -0.2717 | 0.2115 | -0.0139 |
| C10 | 0.1475 | -0.0778 | 0.0667 |
| F11 | 0.1227 | 0.1580 | 0.0522 |
| H12 | 0.2292 | -0.1497 | 0.0687 |
| C13 | -0.1744 | 0.0274 | -0.0425 |
| H14 | -0.3684 | 0.0696 | 0.0266 |
| Br15 | 0.0016 | -0.3075 | -0.0081 |
| C16 | -0.0743 | -0.0397 | -0.0421 |

Bonds of each atom but hydrogen, with their lengths:
F1: C4 0.1338
C3: H7 0.1086, C10 0.1525, Br15 0.1968, C16 0.1448
C4: F1 0.1338, F8 0.1341, C10 0.1510, F11 0.1333
C5: H6 0.1088, H9 0.1088, C13 0.1458, H14 0.1087
F8: C4 0.1341
C10: H2 0.1087, C3 0.1525, C4 0.1510, H12 0.1089
F11: C4 0.1333
C13: C5 0.1458, C16 0.1205
Br15: C3 0.1968
C16: C3 0.1448, C13 0.1205

Triple bond: C13#C16

C3 [C@H]: H7, Br15, C10 anticlockwise seen from C16

SMILES: CC#C[C@H](Br)CC(F)(F)F

Atoms in the order of the SMILES: C5, C13, C16, C3, Br15, C10, C4, F8, F1, F11

---

| atom | x (nm) | y (nm) | z (nm) |
| --- | --- | --- | --- |
| C1 | -0.0948 | 0.0312 | -0.1354 |
| H2 | 0.1192 | 0.0058 | 0.3407 |
| C3 | -0.0078 | 0.1025 | -0.2267 |
| C4 | -0.0652 | -0.0104 | -0.0108 |
| H5 | -0.1516 | 0.1138 | -0.3813 |
| C6 | 0.0643 | 0.0170 | 0.0568 |
| H7 | 0.2410 | -0.1232 | 0.3235 |
| O8 | 0.1315 | 0.1155 | 0.0339 |
| H9 | -0.1933 | 0.0070 | -0.1737 |
| C10 | 0.1209 | -0.0893 | 0.1517 |
| F11 | -0.1697 | -0.2174 | 0.0417 |
| C12 | -0.1699 | -0.0865 | 0.0661 |
| H13 | 0.0919 | 0.1277 | -0.1942 |
| C14 | -0.0511 | 0.1372 | -0.3486 |
| O15 | 0.1109 | -0.2052 | 0.1188 |
| H16 | 0.0128 | 0.1899 | -0.4179 |
| F17 | -0.1521 | -0.0703 | 0.1984 |
| C18 | 0.1920 | -0.0401 | 0.2736 |
| H19 | 0.2639 | 0.0367 | 0.2460 |
| F20 | -0.2930 | -0.0421 | 0.0376 |

Bonds of each atom but hydrogen, with their lengths:
C1: C3 0.1449, C4 0.1347, H9 0.1084
C3: C1 0.1449, H13 0.1078, C14 0.1339
C4: C1 0.1347, C6 0.1486, C12 0.1506
C6: C4 0.1486, O8 0.1214, C10 0.1533
O8: C6 0.1214
C10: C6 0.1533, O15 0.1209, C18 0.1495
F11: C12 0.1332
C12: C4 0.1506, F11 0.1332, F17 0.1345, F20 0.1339
C14: C3 0.1339, H5 0.1082, H16 0.1080
O15: C10 0.1209
F17: C12 0.1345
C18: H2 0.1091, H7 0.1086, C10 0.1495, H19 0.1088
F20: C12 0.1339

Double bonds: C1=C4, C3=C14, C6=O8, C10=O15

C1=C4 E: C3 and C12 on opposite sides

SMILES: C=C/C=C(\C(=O)C(C)=O)C(F)(F)F

Atoms in the order of the SMILES: C14, C3, C1, C4, C6, O8, C10, C18, O15, C12, F20, F17, F11